Vibrations, computed (isolated molecules, harmonic):

N#CCOc1ccccc1, C8H7NO:

Vibrational wavenumbers, cm⁻¹: 44, 81, 180, 251, 263, 358, 403, 419, 512, 540, 611, 639, 700, 764, 793, 830, 901, 914, 979, 1000, 1016, 1041, 1048, 1100, 1110, 1173, 1200, 1259, 1302, 1342, 1362, 1404, 1490, 1496, 1535, 1642, 1653, 2295, 3053, 3135, 3189, 3196, 3208, 3214, 3219
Zero-point energy: 82.7 kcal/mol
Entropy at 298.15 K (vibrations below 60 cm^-1 counted as 60): 381.2 J/(mol K)
Rotational constants (GHz): 3.037, 0.875, 0.743

COc1cccc(NCO)c1, C8H11NO2:

Vibrational wavenumbers, cm⁻¹: 44, 83, 96, 209, 213, 223, 278, 297, 335, 376, 458, 467, 500, 571, 592, 637, 659, 701, 747, 767, 853, 862, 915, 975, 1007, 1022, 1046, 1090, 1120, 1148, 1183, 1190, 1211, 1223, 1247, 1324, 1345, 1357, 1385, 1432, 1460, 1482, 1506, 1518, 1527, 1533, 1554, 1638, 1667, 3024, 3064, 3092, 3142, 3158, 3185, 3186, 3206, 3230, 3595, 3819
Zero-point energy: 115.5 kcal/mol
Entropy at 298.15 K (vibrations below 60 cm^-1 counted as 60): 420.6 J/(mol K)
Rotational constants (GHz): 2.859, 0.563, 0.502

CC(C)(C)/C(O)=C/C(=O)CCCO, C10H18O3:

Vibrational wavenumbers, cm⁻¹: 20, 36, 55, 103, 119, 121, 178, 218, 225, 263, 270, 292, 316, 330, 336, 378, 382, 390, 448, 481, 550, 585, 586, 675, 740, 765, 799, 837, 889, 903, 931, 945, 953, 962, 970, 976, 1052, 1053, 1060, 1098, 1122, 1164, 1178, 1211, 1246, 1258, 1262, 1292, 1313, 1380, 1388, 1394, 1398, 1398, 1410, 1430, 1454, 1469, 1475, 1482, 1486, 1497, 1500, 1509, 1512, 1524, 1531, 1641, 1676, 2972, 3022, 3035, 3037, 3039, 3040, 3068, 3085, 3091, 3111, 3112, 3116, 3117, 3136, 3139, 3237, 3243, 3725
Zero-point energy: 170.4 kcal/mol
Entropy at 298.15 K (vibrations below 60 cm^-1 counted as 60): 503.2 J/(mol K)
Rotational constants (GHz): 1.913, 0.330, 0.305

CC(C)(C)/C(O)=C\C(=O)CCCO, C10H18O3:

Vibrational wavenumbers, cm⁻¹: 26, 30, 88, 98, 124, 162, 189, 209, 223, 254, 261, 273, 304, 315, 319, 357, 387, 388, 463, 482, 489, 530, 548, 584, 680, 686, 698, 825, 842, 873, 909, 946, 951, 958, 960, 972, 1042, 1057, 1060, 1098, 1116, 1139, 1200, 1214, 1246, 1248, 1259, 1263, 1297, 1305, 1371, 1384, 1397, 1401, 1402, 1430, 1452, 1463, 1471, 1481, 1483, 1494, 1498, 1510, 1517, 1530, 1536, 1628, 1722, 3008, 3027, 3036, 3040, 3044, 3047, 3059, 3069, 3093, 3104, 3108, 3120, 3123, 3134, 3164, 3165, 3758, 3797
Zero-point energy: 170.1 kcal/mol
Entropy at 298.15 K (vibrations below 60 cm^-1 counted as 60): 502.6 J/(mol K)
Rotational constants (GHz): 1.572, 0.395, 0.360

COC(CCl)(CCO)OC, C6H13ClO3:

Vibrational wavenumbers, cm⁻¹: 32, 107, 143, 150, 157, 160, 195, 212, 259, 288, 306, 352, 385, 398, 499, 529, 570, 620, 734, 797, 854, 876, 964, 969, 1068, 1085, 1101, 1104, 1136, 1170, 1188, 1192, 1218, 1229, 1241, 1284, 1289, 1339, 1389, 1407, 1434, 1470, 1479, 1488, 1491, 1502, 1508, 1512, 1524, 1532, 3032, 3033, 3046, 3058, 3101, 3103, 3106, 3111, 3112, 3147, 3151, 3175, 3814
Zero-point energy: 122.8 kcal/mol
Entropy at 298.15 K (vibrations below 60 cm^-1 counted as 60): 442.5 J/(mol K)
Rotational constants (GHz): 1.352, 0.906, 0.743

CN(C)[C@@]1(C(N)=O)CO[C@H](N)S1, C6H13N3O2S:

Vibrational wavenumbers, cm⁻¹: 26, 57, 141, 165, 194, 210, 223, 248, 272, 318, 336, 338, 358, 394, 398, 411, 470, 488, 545, 594, 610, 638, 668, 760, 766, 774, 842, 943, 982, 1011, 1072, 1074, 1087, 1100, 1118, 1122, 1143, 1182, 1191, 1252, 1273, 1310, 1340, 1363, 1394, 1405, 1443, 1472, 1491, 1502, 1508, 1518, 1528, 1582, 1645, 1772, 2995, 2999, 3043, 3090, 3098, 3118, 3128, 3132, 3154, 3506, 3584, 3611, 3734
Zero-point energy: 130.5 kcal/mol
Entropy at 298.15 K (vibrations below 60 cm^-1 counted as 60): 458.0 J/(mol K)
Rotational constants (GHz): 1.148, 0.787, 0.629